## Electron affinities of radicals (computed, gas phase, 298.15 K, from a machine-learned potential, ±2 kJ/mol)

radical	anion	electron affinity (kJ/mol)
CC(C)(C)c1nc(C([O])=O)cs1	CC(C)(C)c1nc(C(=O)[O-])cs1	344